**Isomers (calculated, isolated molecules, 298.15 K, ±0.2 kcal/mol)**

C16H22O:

| isomer | enthalpy above the lowest of these (kcal/mol) |
| --- | --- |
| c1ccc2c(c1)CC[C@@H]1CCCCC[C@@H]1OC2 | 0.0 |
| c1ccc2c(c1)CC[C@@H]1CCCCC[C@H]1OC2 | 1.0 |

C9H18N2O2:

| isomer | enthalpy above the lowest of these (kcal/mol) |
| --- | --- |
| CC(C)(C)[C@@H]1CCC[C@H]([N+](=O)[O-])N1 | 3.5 |
| CC(C)(C)[C@@H]1CCC[C@@H]([N+](=O)[O-])N1 | 0.0 |

C4H6F2O:

| isomer | enthalpy above the lowest of these (kcal/mol) |
| --- | --- |
| FC[C@@H]1O[C@H]1CF | 0.0 |
| FC[C@@H]1O[C@@H]1CF | 1.6 |